**Geometry, calculated (gas phase, Å, at the energy minimum)**

24
C7H15OP
C -0.9816 1.2545 0.4554
H -1.3482 0.7822 1.3573
H 3.4011 -1.3936 0.2483
C 2.3889 0.9555 1.9084
H -0.6734 -1.6595 -1.4081
P 1.3763 -0.2915 1.0184
C -1.2850 -1.0631 -0.7249
C -0.8276 0.3740 -0.7549
C 2.6075 -0.8257 -0.2366
C 0.3980 0.8454 -0.0084
O -3.6268 -0.5432 -0.2480
H 3.1623 0.4513 2.4868
H 1.7553 1.5084 2.6006
H 0.9679 1.6204 -0.5114
H -0.9771 0.8651 -1.7100
H 2.1241 -1.4755 -0.9651
H 3.0495 0.0248 -0.7586
H -2.8690 -0.8095 -2.1584
H -3.3011 0.3511 -0.1252
H 2.8619 1.6587 1.2208
H -1.2715 2.2866 0.3237
C -2.7400 -1.1966 -1.1412
H -3.0381 -2.2433 -1.1450
H -1.1536 -1.4764 0.2759

Structure: CP(C)[C@@H]1C[C@@H]1CCO

17
C5H10ClP
H -1.9374 -0.5224 2.2123
H 1.9066 -1.0747 -1.4159
H -2.1896 0.3832 -0.9030
H -0.3256 0.1361 2.5046
H 2.0062 0.6095 -2.1243
C 0.6266 0.3992 -0.3618
H -1.4737 1.0271 1.4818
H 0.1485 1.3478 -0.5845
H 2.4693 1.5115 0.1768
C -1.8715 -0.6589 -0.8443
H -1.5811 -0.9987 -1.8375
C 1.7664 -0.0127 -1.2754
C 2.0539 0.5214 0.0834
Cl 2.6971 -0.5454 1.3219
P -0.4659 -0.8919 0.3169
H -2.7134 -1.2662 -0.5134
C -1.1164 0.0350 1.7624

Structure: CP(C)[C@@H]1C[C@@H]1Cl